# Conformers (computed, isolated molecules, atoms numbered as in the SMILES, hydrogens last, machine-learned potential, ±0.1 kcal/mol)

## CC#C/C=C(\C)O

{"conformer": "1", "shape": "C4-C5-O7-H15 0°", "delta_e_kcal_per_mol": 0.00}
{"conformer": "2", "shape": "C4-C5-O7-H15 0°", "delta_e_kcal_per_mol": 0.00}
{"conformer": "3", "shape": "C4-C5-O7-H15 179°", "delta_e_kcal_per_mol": 1.22}

15
CC#C/C=C(\C)O conformer 1, 0.00 kcal/mol
C -2.785 0.412 -1.502
C -1.532 0.601 -0.778
C -0.492 0.747 -0.179
C 0.723 0.954 0.530
C 1.562 -0.041 0.869
C 1.369 -1.482 0.569
O 2.722 0.180 1.549
H -2.921 -0.637 -1.761
H -2.793 0.990 -2.424
H -3.635 0.723 -0.898
H 0.975 1.972 0.805
H 2.197 -1.846 -0.038
H 0.435 -1.639 0.040
H 1.364 -2.055 1.496
H 2.811 1.121 1.721

15
CC#C/C=C(\C)O conformer 2, 0.00 kcal/mol
C -3.160 0.178 0.415
C -1.759 0.456 0.113
C -0.596 0.677 -0.133
C 0.763 0.969 -0.433
C 1.762 0.082 -0.291
C 1.624 -1.317 0.189
O 3.057 0.387 -0.583
H -3.444 -0.808 0.051
H -3.808 0.912 -0.060
H -3.342 0.209 1.488
H 0.991 1.966 -0.795
H 1.988 -2.005 -0.574
H 0.587 -1.541 0.415
H 2.232 -1.462 1.082
H 3.105 1.298 -0.885

15
CC#C/C=C(\C)O conformer 3, 1.22 kcal/mol
C -0.593 -1.154 -2.957
C -0.153 -0.327 -1.837
C 0.215 0.356 -0.909
C 0.668 1.187 0.152
C 0.479 0.896 1.448
C -0.216 -0.310 1.976
O 0.965 1.772 2.378
H 0.257 -1.488 -3.549
H -1.123 -2.035 -2.600
H -1.264 -0.598 -3.610
H 1.193 2.099 -0.096
H 0.460 -0.891 2.607
H -0.560 -0.938 1.161
H -1.077 -0.018 2.581
H 0.749 1.449 3.254

## CC(=O)O[C@@H](CCC#N)CC(N)=O

{"conformer": "1", "shape": "C1-C2-O4-C5 -174°; C2-O4-C5-C6 158°; O4-C5-C6-C7 -73°; C5-C6-C7-C8 60°; O4-C5-C10-C11 148°", "delta_e_kcal_per_mol": 0.00}
{"conformer": "2", "shape": "C1-C2-O4-C5 -180°; C2-O4-C5-C6 98°; O4-C5-C6-C7 -61°; C5-C6-C7-C8 76°; O4-C5-C10-C11 -71°", "delta_e_kcal_per_mol": 0.23}
{"conformer": "3", "shape": "C1-C2-O4-C5 -176°; C2-O4-C5-C6 75°; O4-C5-C6-C7 58°; C5-C6-C7-C8 -63°; O4-C5-C10-C11 -65°", "delta_e_kcal_per_mol": 0.43}
{"conformer": "4", "shape": "C1-C2-O4-C5 -177°; C2-O4-C5-C6 161°; O4-C5-C6-C7 172°; C5-C6-C7-C8 52°; O4-C5-C10-C11 -59°", "delta_e_kcal_per_mol": 0.65}
{"conformer": "5", "shape": "C1-C2-O4-C5 -173°; C2-O4-C5-C6 151°; O4-C5-C6-C7 -72°; C5-C6-C7-C8 64°; O4-C5-C10-C11 169°", "delta_e_kcal_per_mol": 0.73}

## C=C[C@@H](C#CC)S/C=C/c1ccc([N+](=O)[O-])cc1

{"conformer": "1", "shape": "C1-C2-C3-C4 -6°; C2-C3-S7-C8 -67°; C3-S7-C8-C9 -159°; C8-C9-C10-C11 -170°; C12-C13-N14-O15 0°", "delta_e_kcal_per_mol": 0.00}
{"conformer": "2", "shape": "C1-C2-C3-C4 -6°; C2-C3-S7-C8 -67°; C3-S7-C8-C9 -151°; C8-C9-C10-C11 -163°; C12-C13-N14-O15 1°", "delta_e_kcal_per_mol": 0.06}
{"conformer": "3", "shape": "C1-C2-C3-C4 -6°; C2-C3-S7-C8 -66°; C3-S7-C8-C9 158°; C8-C9-C10-C11 -11°; C12-C13-N14-O15 1°", "delta_e_kcal_per_mol": 0.07}
{"conformer": "4", "shape": "C1-C2-C3-C4 127°; C2-C3-S7-C8 63°; C3-S7-C8-C9 158°; C8-C9-C10-C11 -5°; C12-C13-N14-O15 0°", "delta_e_kcal_per_mol": 0.90}
{"conformer": "5", "shape": "C1-C2-C3-C4 122°; C2-C3-S7-C8 -71°; C3-S7-C8-C9 151°; C8-C9-C10-C11 -10°; C12-C13-N14-O15 -178°", "delta_e_kcal_per_mol": 1.37}

## C[Si](C)(C)CC(N)=C=O

{"conformer": "1", "shape": "C1-Si2-C5-C6 -171°; Si2-C5-C6-N7 78°; C5-C6-N7-H21 120°", "delta_e_kcal_per_mol": 0.00}
{"conformer": "2", "shape": "C1-Si2-C5-C6 -59°; Si2-C5-C6-N7 72°; C5-C6-N7-H21 -128°", "delta_e_kcal_per_mol": 0.00}

## O=C(O)CC(=O)OCC1CCC1

{"conformer": "1", "shape": "O1-C2-O3-H13 180°; O1-C2-C4-C5 -180°; C2-C4-C5-O6 0°; C4-C5-O7-C8 -180°; C5-O7-C8-C9 180°; hydrogen bond O3-H···O6 1.74 Å", "delta_e_kcal_per_mol": 0.00}
{"conformer": "2", "shape": "O1-C2-O3-H13 -179°; O1-C2-C4-C5 179°; C2-C4-C5-O6 -1°; C4-C5-O7-C8 178°; C5-O7-C8-C9 -96°; hydrogen bond O3-H···O6 1.73 Å", "delta_e_kcal_per_mol": 0.18}
{"conformer": "3", "shape": "O1-C2-O3-H13 0°; O1-C2-C4-C5 0°; C2-C4-C5-O6 98°; C4-C5-O7-C8 171°; C5-O7-C8-C9 -80°", "delta_e_kcal_per_mol": 0.28}
{"conformer": "4", "shape": "O1-C2-O3-H13 0°; O1-C2-C4-C5 -5°; C2-C4-C5-O6 101°; C4-C5-O7-C8 173°; C5-O7-C8-C9 -91°", "delta_e_kcal_per_mol": 0.53}
{"conformer": "5", "shape": "O1-C2-O3-H13 1°; O1-C2-C4-C5 6°; C2-C4-C5-O6 -102°; C4-C5-O7-C8 -176°; C5-O7-C8-C9 176°", "delta_e_kcal_per_mol": 0.92}

## O=S(=O)(NC1CCCC1)c1cnncn1

{"conformer": "1", "shape": "O1-S2-N4-C5 40°; S2-N4-C5-C6 -163°; O1-S2-C10-C11 17°", "delta_e_kcal_per_mol": 0.00}
{"conformer": "2", "shape": "O1-S2-N4-C5 176°; S2-N4-C5-C6 85°; O1-S2-C10-C11 -116°", "delta_e_kcal_per_mol": 0.04}
{"conformer": "3", "shape": "O1-S2-N4-C5 -177°; S2-N4-C5-C6 -85°; O1-S2-C10-C11 -107°", "delta_e_kcal_per_mol": 0.12}
{"conformer": "4", "shape": "O1-S2-N4-C5 48°; S2-N4-C5-C6 158°; O1-S2-C10-C11 26°", "delta_e_kcal_per_mol": 0.56}
{"conformer": "5", "shape": "O1-S2-N4-C5 138°; S2-N4-C5-C6 -172°; O1-S2-C10-C11 -5°", "delta_e_kcal_per_mol": 1.20}